## Bond dissociation enthalpies, calculated (gas phase, 298.15 K, ±0.6 kcal/mol)

### COP(=O)(CC(=O)OCC(F)(F)F)OC

bond	radicals formed	bond dissociation enthalpy (kcal/mol)
C-P	CO[P](=O)OC + [CH2]C(=O)OCC(F)(F)F	86.9
C-O	COP(=O)(CC([O])=O)OC + [CH2]C(F)(F)F	88.4
C-O	[CH3] (methyl radical) + COP([O])(=O)CC(=O)OCC(F)(F)F	92.3
C-C	[CH2]P(=O)(OC)OC + O=[C]OCC(F)(F)F	94.1
C-C	[CH2]OC(=O)CP(=O)(OC)OC + F[C](F)F	96.2
C-H	COP(=O)([CH]C(=O)OCC(F)(F)F)OC + [H] (hydrogen atom)	97.9
C-H	[CH2]OP(=O)(CC(=O)OCC(F)(F)F)OC + [H] (hydrogen atom)	100.1
C-H	COP(=O)(CC(=O)O[CH]C(F)(F)F)OC + [H] (hydrogen atom)	100.3
C-O	COP(=O)(C[C]=O)OC + [O]CC(F)(F)F	100.5
O-P	C[O] (methoxy radical) + CO[P](=O)CC(=O)OCC(F)(F)F	110.8
C-F	COP(=O)(CC(=O)OC[C](F)F)OC + [F] (fluorine atom)	127.1

### COP(=O)(OC)OCC(=O)OCC(C)(C)C

bond	radicals formed	bond dissociation enthalpy (kcal/mol)
C-O	COP([O])(=O)OC + [CH2]C(=O)OCC(C)(C)C	85.9
C-C	COP(=O)(OC)OCC(=O)OC[C](C)C + [CH3] (methyl radical)	87.9
C-C	[CH2]OC(=O)COP(=O)(OC)OC + C[C](C)C (tert-butyl radical)	88.0
C-O	[CH3] (methyl radical) + COP([O])(=O)OCC(=O)OCC(C)(C)C	91.3
C-C	[CH2]OP(=O)(OC)OC + CC(C)(C)CO[C]=O	91.3
C-H	COP(=O)(OC)O[CH]C(=O)OCC(C)(C)C + [H] (hydrogen atom)	93.4
C-O	COP(=O)(OC)OCC([O])=O + [CH2]C(C)(C)C	93.8
C-H	COP(=O)(OC)OCC(=O)O[CH]C(C)(C)C + [H] (hydrogen atom)	99.0
C-O	COP(=O)(OC)OC[C]=O + CC(C)(C)C[O]	99.9
C-H	[CH2]OP(=O)(OC)OCC(=O)OCC(C)(C)C + [H] (hydrogen atom)	100.1
C-H	[CH2]C(C)(C)COC(=O)COP(=O)(OC)OC + [H] (hydrogen atom)	102.5
O-P	C[O] (methoxy radical) + CO[P](=O)OCC(=O)OCC(C)(C)C	112.7
O-P	CO[P](=O)OC + CC(C)(C)COC(=O)C[O]	114.4

### COc1ccc(COC(=O)CC2CCC2)cc1

bond	radicals formed	bond dissociation enthalpy (kcal/mol)
C-O	[CH3] (methyl radical) + [O]c1ccc(COC(=O)CC2CCC2)cc1	65.4
C-O	[CH2]c1ccc(OC)cc1 + [O]C(=O)CC1CCC1	77.0
C-H	COc1ccc([CH]OC(=O)CC2CCC2)cc1 + [H] (hydrogen atom)	87.5
C-C	[CH2]C(=O)OCc1ccc(OC)cc1 + [CH]1CCC1	87.7
C-C	COc1ccc(CO[C]=O)cc1 + [CH2]C1CCC1	92.9
C-H	COc1ccc(COC(=O)[CH]C2CCC2)cc1 + [H] (hydrogen atom)	93.7
C-H	[CH2]Oc1ccc(COC(=O)CC2CCC2)cc1 + [H] (hydrogen atom)	97.7
C-H	COc1ccc(COC(=O)C[C]2CCC2)cc1 + [H] (hydrogen atom)	99.0
C-H	COc1ccc(COC(=O)CC2C[CH]C2)cc1 + [H] (hydrogen atom)	100.3
C-H	COc1ccc(COC(=O)CC2[CH]CC2)cc1 + [H] (hydrogen atom)	100.5
C-O	COc1ccc(C[O])cc1 + O=[C]CC1CCC1	100.8
C-O	C[O] (methoxy radical) + O=C(CC1CCC1)OCc1cc[c]cc1	102.2
C-C	COc1cc[c]cc1 + [CH2]OC(=O)CC1CCC1	103.5
C-H	COc1[c]cc(COC(=O)CC2CCC2)cc1 + [H] (hydrogen atom)	112.6
C-H	COc1c[c]c(COC(=O)CC2CCC2)cc1 + [H] (hydrogen atom)	112.7